# Calculated geometry (isolated molecules, Å, at the energy minimum)

## CS(=O)(=O)C/C=C\CCc1ccccc1, C12H16O2S

31
C12H16O2S
S -1.172 1.673 2.296
H 2.093 -1.586 1.615
O -0.340 2.280 3.296
H 0.433 -3.361 0.937
C -0.527 2.093 0.712
H -0.768 -2.135 0.587
C 1.021 -1.426 1.547
C 1.492 0.070 -1.663
H 1.153 0.073 2.995
C -0.761 -0.683 -1.991
H 0.429 -3.048 -1.427
H -0.339 2.425 -3.279
O -2.585 1.921 2.294
C -0.100 1.496 -2.781
H -1.558 -0.538 1.621
H 0.524 1.822 0.669
H -1.092 1.577 -0.059
H 2.495 -0.102 -1.296
C 0.850 -2.232 -0.837
C -1.074 0.514 -2.624
C 0.499 -0.479 2.331
H -2.074 0.677 -3.002
H 1.932 -2.376 -0.820
C -0.942 -0.093 2.398
H -1.520 -1.449 -1.886
H -0.650 3.170 0.621
H 1.947 2.027 -2.415
H -1.384 -0.327 3.370
C 0.305 -2.331 0.595
C 0.527 -0.924 -1.507
C 1.183 1.271 -2.296

Rotational constants (GHz): 0.752, 0.393, 0.310

## CS(=O)(=O)C/C=C/CCl, C5H9ClO2S

18
C5H9ClO2S
C 0.565 0.563 -2.089
C 1.263 -0.661 0.329
O 3.004 -0.158 -1.541
S 1.878 0.468 -0.912
H 0.898 1.280 -2.835
Cl -3.548 0.373 0.435
O 2.018 1.755 -0.295
H -2.820 -0.831 2.304
H 0.420 -0.414 -2.541
H -0.338 0.915 -1.598
C 0.074 -0.113 1.040
H 0.222 0.806 1.594
H -1.286 -1.586 0.411
H 2.125 -0.783 0.987
C -2.326 -0.108 1.661
C -1.132 -0.678 0.984
H -2.079 0.782 2.230
H 1.060 -1.609 -0.165

Rotational constants (GHz): 2.653, 0.482, 0.454

## CS(=O)(=O)C/C=C\CCl, C5H9ClO2S

18
C5H9ClO2S
S 0.678 -0.122 1.887
O 2.001 -0.451 2.329
C 0.330 -1.143 0.461
H 1.141 -0.979 -0.245
Cl -0.071 1.685 -2.471
C -1.032 -0.885 -0.087
O -0.433 -0.239 2.786
C -1.314 -0.415 -1.306
H 1.490 1.606 0.502
C 0.697 1.519 1.240
H -0.671 -0.401 -3.346
H 0.655 -0.531 -2.186
H -1.847 -1.074 0.599
H 0.896 2.164 2.092
H -0.271 1.746 0.804
H 0.421 -2.152 0.867
H -2.351 -0.233 -1.560
C -0.321 -0.095 -2.366

Rotational constants (GHz): 2.196, 0.623, 0.559